Computed conformers (gas phase, atoms numbered as in the SMILES, hydrogens last, machine-learned potential, ±0.1 kcal/mol)

CC(C)CC[C@H](Br)c1ccco1:

conformer: shape, energy above the lowest (kcal/mol)
- 1: C1-C2-C4-C5 64°; C2-C4-C5-C6 175°; C4-C5-C6-Br7 -175°; C5-C6-C8-C9 -137°, 0.00
- 2: C1-C2-C4-C5 176°; C2-C4-C5-C6 -176°; C4-C5-C6-Br7 -175°; C5-C6-C8-C9 -136°, 0.08
- 3: C1-C2-C4-C5 172°; C2-C4-C5-C6 -176°; C4-C5-C6-Br7 -66°; C5-C6-C8-C9 -135°, 0.56
- 4: C1-C2-C4-C5 56°; C2-C4-C5-C6 54°; C4-C5-C6-Br7 -174°; C5-C6-C8-C9 26°, 0.61
- 5: C1-C2-C4-C5 176°; C2-C4-C5-C6 -78°; C4-C5-C6-Br7 -171°; C5-C6-C8-C9 -131°, 0.61

CC(C)CC[C@H](Br)c1cccs1:

- 1: C1-C2-C4-C5 63°; C2-C4-C5-C6 175°; C4-C5-C6-Br7 -174°; C5-C6-C8-C9 -129°, 0.00
- 2: C1-C2-C4-C5 56°; C2-C4-C5-C6 58°; C4-C5-C6-Br7 -177°; C5-C6-C8-C9 -129°, 0.04
- 3: C1-C2-C4-C5 176°; C2-C4-C5-C6 -176°; C4-C5-C6-Br7 -173°; C5-C6-C8-C9 -131°, 0.09
- 4: C1-C2-C4-C5 172°; C2-C4-C5-C6 -174°; C4-C5-C6-Br7 -65°; C5-C6-C8-C9 -133°, 0.52
- 5: C1-C2-C4-C5 -62°; C2-C4-C5-C6 180°; C4-C5-C6-Br7 -173°; C5-C6-C8-C9 -130°, 0.70